Computed enthalpies of isomers (gas phase, 298.15 K)

**C9H15N5O (±0.2 kcal/mol)**

| isomer | relative enthalpy (kcal/mol) |
| --- | --- |
| c1nn[nH]c1O[C@@]12CCNC[C@@H]1CCN2 | 0.0 |
| c1nn[nH]c1O[C@@]12CCNC[C@H]1CCN2 | 1.0 |

**C11H19NO (±0.6 kcal/mol)**

| isomer | relative enthalpy (kcal/mol) |
| --- | --- |
| CC(=O)N[C@@H]1CCC[C@H](C2CC2)C1 | 0.0 |
| CC(=O)N[C@@H]1CCCC[C@H]1C1CC1 | 0.0 |
| C=C[C@@H]1C[C@H](C(C)=O)CC[C@H]1CN | 9.8 |
| C=C[C@H](CC(C)=O)C[C@@H](C=C)CN | 30.6 |
| C=C[C@H](C[C@H](C=C)C(C)=O)N(C)C | 40.3 |

**C6H7FO4 (±0.2 kcal/mol)**

| isomer | relative enthalpy (kcal/mol) |
| --- | --- |
| O=C(/C=C\[C@@H](O)C(=O)O)CF | 0.0 |
| O=C(/C=C/[C@@H](O)C(=O)O)CF | 1.5 |

**C11H20BrN3O4 (±0.3 kcal/mol)**

| isomer | relative enthalpy (kcal/mol) |
| --- | --- |
| CN[C@@]1(NO)[C@H](C(C)=O)CC[C@@](O)(Br)[C@H]1NC(C)=O | 0.0 |
| CN[C@@]1(NO)[C@H](C(C)=O)CC[C@](O)(Br)[C@H]1NC(C)=O | 1.1 |
| CN[C@@]1(NO)[C@@H](C(C)=O)CC[C@@](O)(Br)[C@@H]1NC(C)=O | 4.0 |

**C9H10ClNS (±0.5 kcal/mol)**

| isomer | relative enthalpy (kcal/mol) |
| --- | --- |
| CSCC(=N)c1ccc(Cl)cc1 | 0.0 |
| NCC(=S)Cc1ccc(Cl)cc1 | 5.3 |
| CS[C@@H]1N[C@H]1c1ccc(Cl)cc1 | 18.3 |

**C14H20F5NO2 (±0.3 kcal/mol)**

| isomer | relative enthalpy (kcal/mol) |
| --- | --- |
| CC(=O)[C@@]1(C(F)F)[C@@H]2CCC[C@H]2N[C@H](OC(F)(F)F)C[C@@H]1C | 0.0 |
| CC(=O)[C@@]1(C(F)F)[C@@H](C)C[C@@H](OC(F)(F)F)N[C@H]2CCC[C@@H]21 | 2.5 |
| CC(=O)[C@@]1(C(F)F)[C@@H]2CCC[C@H]2N[C@@H](OC(F)(F)F)C[C@@H]1C | 2.9 |
| CC(=O)[C@@]1(C(F)F)[C@H](C)C[C@@H](OC(F)(F)F)N[C@H]2CCC[C@H]21 | 3.5 |